Bond strengths (calculated, gas phase, 298.15 K, ±0.6 kcal/mol)

**CCC1CCN(S(C)(=O)=O)C(=O)C1**

bond: radicals formed | bond dissociation enthalpy (kcal/mol)
N-S: CCC1CC[N]C(=O)C1 + C[S](=O)=O | 75.1
C-S: CCC1CCN([S](=O)=O)C(=O)C1 + methyl radical ([CH3]) | 75.8
C-C: ethyl radical ([CH2]C) + CS(=O)(=O)N1CC[CH]CC1=O | 87.1
C-C: methyl radical ([CH3]) + [CH2]C1CCN(S(C)(=O)=O)C(=O)C1 | 89.9
C-H: CCC1[CH]C(=O)N(S(C)(=O)=O)CC1 + hydrogen atom ([H]) | 92.9
C-H: CCC1C[CH]N(S(C)(=O)=O)C(=O)C1 + hydrogen atom ([H]) | 94.0
C-H: CC[C]1CCN(S(C)(=O)=O)C(=O)C1 + hydrogen atom ([H]) | 96.5
C-H: C[CH]C1CCN(S(C)(=O)=O)C(=O)C1 + hydrogen atom ([H]) | 99.0
C-H: CCC1[CH]CN(S(C)(=O)=O)C(=O)C1 + hydrogen atom ([H]) | 99.5
C-H: [CH2]CC1CCN(S(C)(=O)=O)C(=O)C1 + hydrogen atom ([H]) | 101.3
C-H: [CH2]S(=O)(=O)N1CCC(CC)CC1=O + hydrogen atom ([H]) | 104.1

**[SiH3]C1C=COC1**

C-Si: [SiH3] + [CH]1C=COC1 | 66.5
C-H: [SiH3][C]1C=COC1 + hydrogen atom ([H]) | 77.0
C-H: [SiH3]C1[CH]OC=C1 + hydrogen atom ([H]) | 91.4
Si-H: [SiH2]C1C=COC1 + hydrogen atom ([H]) | 91.8
C-H: [SiH3]C1C=[C]OC1 + hydrogen atom ([H]) | 116.4
C-H: [SiH3]C1[C]=COC1 + hydrogen atom ([H]) | 118.5

**Cc1ccc(C(=S)CC(C)(C)C)cc1**

C-C: [CH2]C(=S)c1ccc(C)cc1 + tert-butyl radical (C[C](C)C) | 68.9
C-C: Cc1ccc([C]=S)cc1 + [CH2]C(C)(C)C | 81.8
C-H: Cc1ccc(C(=S)[CH]C(C)(C)C)cc1 + hydrogen atom ([H]) | 83.7
C-C: C[C](C)CC(=S)c1ccc(C)cc1 + methyl radical ([CH3]) | 85.2
C-H: [CH2]c1ccc(C(=S)CC(C)(C)C)cc1 + hydrogen atom ([H]) | 87.6
C-C: Cc1cc[c]cc1 + CC(C)(C)C[C]=S | 97.9
C-H: [CH2]C(C)(C)CC(=S)c1ccc(C)cc1 + hydrogen atom ([H]) | 101.8
C-C: methyl radical ([CH3]) + CC(C)(C)CC(=S)c1cc[c]cc1 | 103.9
C-H: Cc1c[c]c(C(=S)CC(C)(C)C)cc1 + hydrogen atom ([H]) | 110.5
C-H: Cc1[c]cc(C(=S)CC(C)(C)C)cc1 + hydrogen atom ([H]) | 112.5

**O=[N+]([O-])Nc1cccc(CS)c1**

N-N: O=[N+][O-] + [NH]c1cccc(CS)c1 | 34.6
C-S: [CH2]c1cccc(N[N+](=O)[O-])c1 + sulfanyl radical ([SH]) | 62.6
C-H: O=[N+]([O-])Nc1cccc([CH]S)c1 + hydrogen atom ([H]) | 84.0
S-H: O=[N+]([O-])Nc1cccc(C[S])c1 + hydrogen atom ([H]) | 87.8
N-H: O=[N+]([O-])[N]c1cccc(CS)c1 + hydrogen atom ([H]) | 87.8
C-C: O=[N+]([O-])Nc1c[c]ccc1 + [CH2]S | 97.0
C-N: [NH][N+](=O)[O-] + SCc1c[c]ccc1 | 102.6
C-H: O=[N+]([O-])Nc1c[c]cc(CS)c1 + hydrogen atom ([H]) | 113.2
C-H: O=[N+]([O-])Nc1cc[c]c(CS)c1 + hydrogen atom ([H]) | 113.6
C-H: O=[N+]([O-])Nc1[c]ccc(CS)c1 + hydrogen atom ([H]) | 113.9
C-H: O=[N+]([O-])Nc1[c]c(CS)ccc1 + hydrogen atom ([H]) | 114.2

**Fc1ccc(C=CC2CC2Br)cc1**

C-Br: Fc1ccc(C=CC2[CH]C2)cc1 + bromine atom ([Br]) | 77.6
C-H: Fc1ccc(C=C[C]2CC2Br)cc1 + hydrogen atom ([H]) | 89.9
C-H: Fc1ccc([C]=CC2CC2Br)cc1 + hydrogen atom ([H]) | 104.6
C-H: Fc1ccc(C=CC2C[C]2Br)cc1 + hydrogen atom ([H]) | 105.2
C-H: Fc1ccc(C=[C]C2CC2Br)cc1 + hydrogen atom ([H]) | 107.0
C-H: Fc1ccc(C=CC2[CH]C2Br)cc1 + hydrogen atom ([H]) | 107.9
C-C: [CH]=Cc1ccc(F)cc1 + BrC1[CH]C1 | 109.3
C-H: Fc1c[c]c(C=CC2CC2Br)cc1 + hydrogen atom ([H]) | 112.4
C-H: Fc1[c]cc(C=CC2CC2Br)cc1 + hydrogen atom ([H]) | 115.1
C-C: Fc1cc[c]cc1 + [CH]=CC1CC1Br | 117.4
C-F: fluorine atom ([F]) + BrC1CC1C=Cc1cc[c]cc1 | 126.7

**CC(=O)ON1CCC(N(C)C)CC1=O**

N-O: CC([O])=O + CN(C)C1CC[N]C(=O)C1 | 59.7
C-O: acetyl radical (C[C]=O) + CN(C)C1CCN([O])C(=O)C1 | 71.6
C-N: C[N]C1CCN(OC(C)=O)C(=O)C1 + methyl radical ([CH3]) | 77.2
C-N: CC(=O)ON1CC[CH]CC1=O + C[N]C | 78.0
C-H: CC(=O)ON1CC[C](N(C)C)CC1=O + hydrogen atom ([H]) | 92.8
C-H: [CH2]N(C)C1CCN(OC(C)=O)C(=O)C1 + hydrogen atom ([H]) | 93.1
C-H: CC(=O)ON1[CH]CC(N(C)C)CC1=O + hydrogen atom ([H]) | 93.8
C-C: methyl radical ([CH3]) + CN(C)C1CCN(O[C]=O)C(=O)C1 | 94.7
C-H: CC(=O)ON1CCC(N(C)C)[CH]C1=O + hydrogen atom ([H]) | 95.6
C-H: CC(=O)ON1C[CH]C(N(C)C)CC1=O + hydrogen atom ([H]) | 100.1
C-H: [CH2]C(=O)ON1CCC(N(C)C)CC1=O + hydrogen atom ([H]) | 100.6

**CC(=O)c1ccc2cc(S(C)(=O)=O)oc2c1**

C-S: CC(=O)c1ccc2cc([S](=O)=O)oc2c1 + methyl radical ([CH3]) | 73.6
C-S: CC(=O)c1ccc2c[c]oc2c1 + C[S](=O)=O | 84.9
C-C: methyl radical ([CH3]) + CS(=O)(=O)c1cc2ccc([C]=O)cc2o1 | 85.3
C-H: [CH2]C(=O)c1ccc2cc(S(C)(=O)=O)oc2c1 + hydrogen atom ([H]) | 96.8
C-C: acetyl radical (C[C]=O) + CS(=O)(=O)c1cc2cc[c]cc2o1 | 98.0
C-H: [CH2]S(=O)(=O)c1cc2ccc(C(C)=O)cc2o1 + hydrogen atom ([H]) | 104.2
C-H: CC(=O)c1[c]cc2cc(S(C)(=O)=O)oc2c1 + hydrogen atom ([H]) | 112.6
C-H: CC(=O)c1c[c]c2cc(S(C)(=O)=O)oc2c1 + hydrogen atom ([H]) | 113.9
C-H: CC(=O)c1[c]c2oc(S(C)(=O)=O)cc2cc1 + hydrogen atom ([H]) | 114.5
C-H: CC(=O)c1ccc2[c]c(S(C)(=O)=O)oc2c1 + hydrogen atom ([H]) | 122.0

**OCCC1C2CCCC12**

C-C: [CH2]O + [CH2]C1C2CCCC12 | 83.9
C-H: O[CH]CC1C2CCCC12 + hydrogen atom ([H]) | 94.6
C-O: hydroxyl radical ([OH]) + [CH2]CC1C2CCCC12 | 94.7
C-H: OCCC1C2[CH]CCC21 + hydrogen atom ([H]) | 96.6
C-H: OC[CH]C1C2CCCC12 + hydrogen atom ([H]) | 97.1
C-H: OCCC1C2C[CH]CC21 + hydrogen atom ([H]) | 97.4
C-C: [CH2]CO + [CH]1C2CCCC12 | 97.7
C-H: OCC[C]1C2CCCC12 + hydrogen atom ([H]) | 104.6
O-H: [O]CCC1C2CCCC12 + hydrogen atom ([H]) | 105.3
C-H: OCCC1[C]2CCCC21 + hydrogen atom ([H]) | 109.3